**Calculated bonds broken and formed (isolated molecules, 298.15 K, bond dissociation enthalpies in kJ/mol, machine-learned potential, ±2 kJ/mol)**

CC(=O)NC1CC(CO)CO1 + CCl -> CC(=O)NC1CC(C)CO1 + OCCl; broken C-C in CC(=O)NC1CC(CO)CO1 359.2, C-Cl in CCl 349.7; formed C-C in CC(=O)NC1CC(C)CO1 370.9, C-Cl in OCCl 348.1; ΔH 708.9 - 719.0 = -10.1 kJ/mol